Calculated conformers (isolated molecules, atoms numbered as in the SMILES, hydrogens last, machine-learned potential, ±0.1 kcal/mol)

CC(C)(C)OB(O)[C@@H]1CCO[C@H]1O

conformer: shape | relative energy (kcal/mol)
1: C1-C2-O5-B6 61°; C2-O5-B6-O7 1°; O5-B6-O7-H23 180°; O5-B6-C8-C9 -10°; O11-C12-O13-H30 -62° | 0.00
2: C1-C2-O5-B6 62°; C2-O5-B6-O7 1°; O5-B6-O7-H23 178°; O5-B6-C8-C9 -19°; O11-C12-O13-H30 50°; hydrogen bond O7-H···O13 2.18 Å | 0.77
3: C1-C2-O5-B6 179°; C2-O5-B6-O7 3°; O5-B6-O7-H23 -179°; O5-B6-C8-C9 159°; O11-C12-O13-H30 -58° | 2.01

CC(C)(C)OB(O)CC(C)(C)[C@@H]1CCCOC1

1: C1-C2-O5-B6 62°; C2-O5-B6-O7 0°; O5-B6-O7-H27 179°; O5-B6-C8-C9 60°; B6-C8-C9-C10 -64°; C9 on C12 equatorial | 0.00
2: C1-C2-O5-B6 -61°; C2-O5-B6-O7 -2°; O5-B6-O7-H27 -179°; O5-B6-C8-C9 -100°; B6-C8-C9-C10 49°; C9 on C12 equatorial | 0.04
3: C1-C2-O5-B6 -176°; C2-O5-B6-O7 -11°; O5-B6-O7-H27 -1°; O5-B6-C8-C9 -106°; B6-C8-C9-C10 -75°; C9 on C12 equatorial | 0.91
4: C1-C2-O5-B6 -64°; C2-O5-B6-O7 1°; O5-B6-O7-H27 1°; O5-B6-C8-C9 -115°; B6-C8-C9-C10 -66°; C9 on C12 equatorial | 2.35
5: C1-C2-O5-B6 55°; C2-O5-B6-O7 -176°; O5-B6-O7-H27 0°; O5-B6-C8-C9 154°; B6-C8-C9-C10 173° | 7.73

CC(C)(C)OB(O)c1[nH]nc2c1C[C@@H](C#CNO)OC2

1: C1-C2-O5-B6 180°; C2-O5-B6-O7 0°; O5-B6-O7-H30 0°; O5-B6-C8-N9 179°; C16-N17-O18-H36 -115° | 0.00
2: C1-C2-O5-B6 63°; C2-O5-B6-O7 1°; O5-B6-O7-H30 0°; O5-B6-C8-N9 0°; C16-N17-O18-H36 -114° | 0.14
3: C1-C2-O5-B6 -63°; C2-O5-B6-O7 2°; O5-B6-O7-H30 -174°; O5-B6-C8-N9 -170°; C16-N17-O18-H36 115° | 0.38
4: C1-C2-O5-B6 62°; C2-O5-B6-O7 1°; O5-B6-O7-H30 0°; O5-B6-C8-N9 -179°; C16-N17-O18-H36 -115° | 0.38
5: C1-C2-O5-B6 -63°; C2-O5-B6-O7 3°; O5-B6-O7-H30 -172°; O5-B6-C8-N9 -166°; C16-N17-O18-H36 -48° | 3.20